Relaxed molecules: computed positions (bohr); atoms in the order of the SMILES, hydrogens last

22
C8H11N3
N -4.042 4.775 3.577
C -2.975 2.643 3.188
N -4.427 0.500 2.928
C -0.150 2.169 3.129
C 0.671 0.580 0.915
C 1.382 -1.937 1.214
C 2.055 -3.419 -0.848
C 2.039 -2.409 -3.280
N 2.606 -3.911 -5.374
C 1.327 0.115 -3.595
C 0.654 1.576 -1.527
H -2.715 6.130 3.851
H -6.274 0.853 2.642
H -3.698 -0.877 1.837
H 0.371 1.224 4.886
H 0.798 3.997 3.097
H 1.418 -2.755 3.088
H 2.597 -5.372 -0.568
H 3.731 -5.395 -4.992
H 3.235 -2.940 -6.883
H 1.296 0.927 -5.471
H 0.098 3.524 -1.816

Bonds of each atom but hydrogen, with their lengths:
N1: C2 2.416, H12 1.916
C2: N1 2.416, N3 2.602, C4 2.865
N3: C2 2.602, H13 1.902, H14 1.902
C4: C2 2.865, C5 2.846, H15 2.062, H16 2.059
C5: C4 2.846, C6 2.633, C11 2.637
C6: C5 2.633, C7 2.627, H17 2.045
C7: C6 2.627, C8 2.633, H18 2.046
C8: C7 2.633, N9 2.639, C10 2.641
N9: C8 2.639, H19 1.901, H20 1.901
C10: C8 2.641, C11 2.620, H21 2.044
C11: C5 2.637, C10 2.620, H22 2.046

Double bond: N1=C2
Aromatic bonds: C5:C6, C5:C11, C6:C7, C7:C8, C8:C10, C10:C11

SMILES: N=C(N)Cc1ccc(N)cc1

21
C11H8ClN
N 7.180 2.921 -6.476
C 5.484 2.584 -5.134
C 3.385 2.167 -3.473
C 2.204 -0.190 -3.408
C 0.174 -0.586 -1.798
C -0.706 1.348 -0.222
C -2.855 0.997 1.496
C -3.369 -1.056 2.910
C -1.781 -3.270 3.163
C -2.413 -5.386 4.396
Cl -5.312 -5.865 5.800
C 0.465 3.716 -0.356
C 2.503 4.131 -1.945
H 2.864 -1.685 -4.628
H -0.775 -2.392 -1.804
H -4.126 2.595 1.653
H -5.072 -1.032 4.041
H 0.103 -3.225 2.369
H -1.143 -6.965 4.605
H -0.223 5.238 0.822
H 3.413 5.957 -2.018

Bonds of each atom but hydrogen, with their lengths:
N1: C2 2.189
C2: N1 2.189, C3 2.709
C3: C2 2.709, C4 2.637, C13 2.640
C4: C3 2.637, C5 2.621, H14 2.039
C5: C4 2.621, C6 2.645, H15 2.040
C6: C5 2.645, C7 2.774, C12 2.645
C7: C6 2.774, C8 2.545, H16 2.048
C8: C7 2.545, C9 2.736, H17 2.044
C9: C8 2.736, C10 2.529, H18 2.045
C10: C9 2.529, Cl11 3.257, H19 2.037
Cl11: C10 3.257
C12: C6 2.645, C13 2.617, H20 2.044
C13: C3 2.640, C12 2.617, H21 2.041

Double bonds: C7=C8, C9=C10
Triple bond: N1#C2
Aromatic bonds: C3:C4, C3:C13, C4:C5, C5:C6, C6:C12, C12:C13

SMILES: N#Cc1ccc(/C=C\C=C/Cl)cc1

20
C6H6F3NO4
O -2.028 3.996 -3.847
C -1.216 4.289 -1.740
O -1.179 6.541 -0.574
C -0.163 2.228 -0.092
C 0.082 -0.214 -1.555
N -2.318 -1.280 -2.414
C -2.275 -3.376 -0.909
O -3.713 -5.083 -0.533
C 0.389 -2.657 0.049
O 0.507 -2.371 2.705
C 2.841 -2.488 3.698
F 2.671 -2.061 6.142
F 4.393 -0.760 2.682
F 3.931 -4.730 3.341
H -1.919 7.742 -1.730
H -1.425 1.992 1.521
H 1.658 2.832 0.655
H 1.469 -0.030 -3.065
H -3.555 -0.637 -3.707
H 1.851 -3.931 -0.629

Bonds of each atom but hydrogen, with their lengths:
O1: C2 2.277
C2: O1 2.277, O3 2.536, C4 2.841
O3: C2 2.536, H15 1.824
C4: C2 2.841, C5 2.857, H16 2.062, H17 2.059
C5: C4 2.857, N6 2.763, C9 2.939, H18 2.059
N6: C5 2.763, C7 2.581, H19 1.901
C7: N6 2.581, O8 2.263, C9 2.921
O8: C7 2.263
C9: C5 2.939, C7 2.921, O10 2.674, H20 2.054
O10: C9 2.674, C11 2.539
C11: O10 2.539, F12 2.487, F13 2.535, F14 2.518
F12: C11 2.487
F13: C11 2.535
F14: C11 2.518

Double bonds: O1=C2, C7=O8

SMILES: O=C(O)C[C@@H]1NC(=O)[C@@H]1OC(F)(F)F

23
C5H11O5PS
C -5.378 -0.428 0.853
S -3.928 1.876 -1.070
O -5.808 3.627 -1.904
O -2.419 0.553 -2.915
C -1.822 3.505 1.029
C 0.208 1.772 1.915
C 2.429 1.595 0.738
C 4.214 -0.552 1.126
P 3.907 -2.571 -1.614
O 4.963 -1.484 -3.921
O 1.023 -3.317 -1.696
O 5.168 -5.132 -0.705
H -6.400 0.503 2.373
H -3.946 -1.717 1.566
H -6.685 -1.431 -0.376
H -1.090 5.033 -0.144
H -2.996 4.304 2.520
H -0.255 0.451 3.412
H 2.869 2.894 -0.785
H 6.181 0.050 1.224
H 3.741 -1.634 2.814
H -0.066 -1.993 -2.375
H 6.091 -5.906 -2.065

Bonds of each atom but hydrogen, with their lengths:
C1: S2 3.333, H13 2.055, H14 2.054, H15 2.055
S2: C1 3.333, O3 2.701, O4 2.726, C5 3.390
O3: S2 2.701
O4: S2 2.726
C5: S2 3.390, C6 2.812, H16 2.061, H17 2.059
C6: C5 2.812, C7 2.520, H18 2.049
C7: C6 2.520, C8 2.819, H19 2.050
C8: C7 2.819, P9 3.417, H20 2.059, H21 2.060
P9: C8 3.417, O10 2.760, O11 2.980, O12 2.996
O10: P9 2.760
O11: P9 2.980, H22 1.844
O12: P9 2.996, H23 1.817

Double bonds: S2=O3, S2=O4, C6=C7, P9=O10

SMILES: CS(=O)(=O)C/C=C/CP(=O)(O)O